Computed heats of reaction (isolated molecules, 298.15 K, machine-learned potential, ±0.03 eV):

reaction,heat of reaction (eV),Gibbs energy of reaction (eV),log10 K
N#COc1cn[nH]n1 + chlorine (ClCl) -> N#COc1n[nH]nc1Cl + hydrogen chloride (Cl),-1.026,-1.007,17.0
N#COc1cn[nH]n1 + nitric acid (O[N+](=O)[O-]) -> N#COc1n[nH]nc1[N+](=O)[O-] + water (O),-0.784,-0.727,12.3
N#COc1ncncn1 + nitric acid (O[N+](=O)[O-]) -> N#COc1ncnc([N+](=O)[O-])n1 + water (O),-0.838,-0.783,13.2
N#COc1ncncn1 + chlorine (ClCl) -> N#COc1ncnc(Cl)n1 + hydrogen chloride (Cl),-1.241,-1.218,20.6
N#COc1nnco1 + water (O) -> NC(=O)Oc1nnco1,-2.029,-1.528,25.8
N#COc1nnco1 + chlorine (ClCl) -> N#COc1nnc(Cl)o1 + hydrogen chloride (Cl),-1.018,-0.993,16.8
N#COc1nnco1 + nitric acid (O[N+](=O)[O-]) -> N#COc1nnc([N+](=O)[O-])o1 + water (O),-0.568,-0.516,8.7
N#COc1nnns1 + water (O) -> NC(=O)Oc1nnns1,-2.172,-1.677,28.3